## Calculated conformers (gas phase, atoms numbered as in the SMILES, hydrogens last, from a machine-learned potential, ±0.4 kJ/mol)

### C=CCc1cc([SiH3])no1

conformer: shape | relative energy (kJ/mol)
1: C1-C2-C3-C4 -117°; C2-C3-C4-C5 15° | 0.00
2: C1-C2-C3-C4 1°; C2-C3-C4-C5 -98° | 1.83
3: C1-C2-C3-C4 121°; C2-C3-C4-C5 117° | 2.56
4: C1-C2-C3-C4 -1°; C2-C3-C4-C5 101° | 3.11

### C#CCC/C(O)=C/O

1: C2-C3-C4-C5 -64°; C3-C4-C5-O6 68°; C4-C5-O6-H14 -30°; C5-C7-O8-H16 -2° | 0.00
2: C2-C3-C4-C5 66°; C3-C4-C5-O6 61°; C4-C5-O6-H14 -178°; C5-C7-O8-H16 -142° | 5.36
3: C2-C3-C4-C5 -180°; C3-C4-C5-O6 61°; C4-C5-O6-H14 -180°; C5-C7-O8-H16 176° | 5.79
4: C2-C3-C4-C5 -176°; C3-C4-C5-O6 63°; C4-C5-O6-H14 41°; C5-C7-O8-H16 0° | 9.07
5: C2-C3-C4-C5 -179°; C3-C4-C5-O6 180°; C4-C5-O6-H14 180°; C5-C7-O8-H16 177° | 10.58

### CC(=O)N[C@@]12CCCCS[C@@H]1C[C@@H](/C=N/c1ccccc1)S2

1: C1-C2-N4-C5 -180°; C2-N4-C5-C6 -82°; C12-C13-C14-N15 -125°; C14-N15-C16-C17 47° | 0.00
2: C1-C2-N4-C5 -177°; C2-N4-C5-C6 64°; C12-C13-C14-N15 0°; C14-N15-C16-C17 137° | 0.98
3: C1-C2-N4-C5 172°; C2-N4-C5-C6 65°; C12-C13-C14-N15 4°; C14-N15-C16-C17 138° | 2.34
4: C1-C2-N4-C5 167°; C2-N4-C5-C6 67°; C12-C13-C14-N15 1°; C14-N15-C16-C17 136° | 6.59
5: C1-C2-N4-C5 -172°; C2-N4-C5-C6 175°; C12-C13-C14-N15 -12°; C14-N15-C16-C17 53° | 8.62

### CC(=O)N[C@@]12CCCCS[C@H]1C[C@@H](/C=N\c1ccccc1)S2

1: C1-C2-N4-C5 -177°; C2-N4-C5-C6 63°; C12-C13-C14-N15 -119°; C14-N15-C16-C17 -107° | 0.00
2: C1-C2-N4-C5 -178°; C2-N4-C5-C6 58°; C12-C13-C14-N15 -117°; C14-N15-C16-C17 -104° | 2.03
3: C1-C2-N4-C5 -175°; C2-N4-C5-C6 57°; C12-C13-C14-N15 -116°; C14-N15-C16-C17 -104° | 2.36
4: C1-C2-N4-C5 -177°; C2-N4-C5-C6 170°; C12-C13-C14-N15 -132°; C14-N15-C16-C17 114° | 11.28

### C[C@@H](c1nncc2ccncc12)N1CCCC[C@@H](CO)C1

1: C1-C2-C3-N4 26°; C1-C2-N13-C14 72°; C17-C18-C19-O20 59°; C18-C19-O20-H41 43°; hydrogen bond O20-H···N13 1.99 Å | 0.00
2: C1-C2-C3-N4 19°; C1-C2-N13-C14 78°; C17-C18-C19-O20 -165°; C18-C19-O20-H41 -57° | 6.20
3: C1-C2-C3-N4 17°; C1-C2-N13-C14 68°; C17-C18-C19-O20 -60°; C18-C19-O20-H41 68° | 7.09
4: C1-C2-C3-N4 -104°; C1-C2-N13-C14 52°; C17-C18-C19-O20 -169°; C18-C19-O20-H41 -176° | 14.61
5: C1-C2-C3-N4 -107°; C1-C2-N13-C14 180°; C17-C18-C19-O20 -167°; C18-C19-O20-H41 -176° | 17.65

### C[C@@H](c1nncc2ccncc12)N1CCCC[C@H](CO)C1

1: C1-C2-C3-N4 9°; C1-C2-N13-C14 66°; C17-C18-C19-O20 179°; C18-C19-O20-H41 179° | 0.00
2: C1-C2-C3-N4 12°; C1-C2-N13-C14 68°; C17-C18-C19-O20 -59°; C18-C19-O20-H41 -179° | 0.01
3: C1-C2-C3-N4 -112°; C1-C2-N13-C14 55°; C17-C18-C19-O20 -180°; C18-C19-O20-H41 -51° | 3.38
4: C1-C2-C3-N4 -114°; C1-C2-N13-C14 36°; C17-C18-C19-O20 167°; C18-C19-O20-H41 55° | 4.96
5: C1-C2-C3-N4 -108°; C1-C2-N13-C14 54°; C17-C18-C19-O20 -63°; C18-C19-O20-H41 -174° | 7.47